A relaxed molecule: calculated positions (Å); atoms in the order of the SMILES, hydrogens last

C1: at (1.637, -1.529, 1.117)
N2: at (0.479, -1.964, 0.362)
C3: at (-0.796, -1.284, 0.437)
C4: at (-0.709, 0.148, -0.027)
C5: at (-1.183, 1.184, 0.770)
C6: at (-1.109, 2.503, 0.334)
C7: at (-0.553, 2.793, -0.905)
C8: at (-0.072, 1.761, -1.707)
C9: at (-0.149, 0.446, -1.271)
N10: at (0.596, -2.917, -0.551)
O11: at (1.721, -3.397, -0.636)
H12: at (1.320, -0.733, 1.784)
H13: at (2.043, -2.364, 1.683)
H14: at (2.411, -1.166, 0.443)
H15: at (-1.473, -1.862, -0.190)
H16: at (-1.165, -1.319, 1.463)
H17: at (-1.613, 0.957, 1.739)
H18: at (-1.480, 3.301, 0.962)
H19: at (-0.491, 3.817, -1.245)
H20: at (0.363, 1.982, -2.672)
H21: at (0.225, -0.357, -1.893)

SMILES: CN(Cc1ccccc1)N=O